# Calculated proton affinities (gas phase, 298.15 K, ±1.8 kJ/mol)

## C#CC1NC1C(=C)C

ion formed	atom	proton affinity (kJ/mol)
C#CC1[NH2+]C1C(=C)C	N	911

## CCCOC(=O)C(C)O

ion formed	atom	proton affinity (kJ/mol)
CCCOC(=[OH+])C(C)O	O	855
CCC[OH+]C(=O)C(C)O	O	783

## C#CCCCO

ion formed	atom	proton affinity (kJ/mol)
C#CCCC[OH2+]	O	823

## O=COCCCl

ion formed	atom	proton affinity (kJ/mol)
[OH+]=COCCCl	O	793
O=C[OH+]CCCl	O	717